**Geometry, computed (isolated molecules, Å, at the energy minimum)**

**O=C(O)c1ccc(B(O)O)cc1[N+](=O)[O-], C7H6BNO6**

21
C7H6BNO6
C -0.8262 0.3820 -0.7729
C -1.0972 -0.8975 -0.2953
H -3.4904 -2.9748 -0.3411
O 3.5161 0.8256 1.6358
C 0.2884 1.0948 -0.3785
O -2.8177 -2.4463 0.1077
H 1.5703 -1.2003 1.7560
H 3.2888 3.1074 0.9378
H 3.4614 -0.1188 1.7775
C -2.2051 -1.7277 -0.8496
O -2.9651 0.9440 -1.3867
C -0.2147 -1.4486 0.6273
O 2.4758 2.6803 0.6599
N -1.7807 1.0567 -1.6607
C 0.9107 -0.7388 1.0315
H -0.4084 -2.4395 1.0106
O -1.3181 1.7160 -2.5774
O -2.4780 -1.7987 -2.0160
C 1.1882 0.5367 0.5365
B 2.4521 1.3607 0.9729
H 0.4500 2.0867 -0.7753

Rotational constants (GHz): 1.067, 0.385, 0.296

**O=C(O)c1ccc(C(F)F)c2c1SCCC2, C11H10F2O2S**

26
C11H10F2O2S
C -1.9758 0.1644 -2.1713
H 1.9603 3.6562 2.8796
H 1.6599 -2.3850 -0.7952
C 0.7266 -2.6493 -0.2959
H -0.0831 3.5064 0.4065
C -0.2752 -0.2923 -0.3781
O 1.2942 3.4049 2.2283
H 1.6369 -3.2158 1.5912
H -0.0437 -2.6906 1.7173
H -1.4738 -0.4114 -2.9477
F -2.9615 -0.6203 -1.6504
H -1.3476 -2.1339 -0.3572
H -0.4940 -1.8309 -1.8427
C 1.5530 2.1118 1.9318
H 0.4899 -3.6817 -0.5574
C 0.6374 1.5612 0.9054
C 0.9002 -2.5156 1.1997
C 0.5747 0.1705 0.6495
O 2.4537 1.5104 2.4625
H -1.6015 2.6916 -1.3735
S 1.5612 -0.9004 1.6466
C -0.4059 -1.7533 -0.7585
C -0.9947 2.0009 -0.8106
C -0.1471 2.4539 0.1816
F -2.5918 1.2069 -2.7800
C -1.0522 0.6412 -1.0818

Rotational constants (GHz): 0.662, 0.387, 0.252

**O=C(O)c1ccc(/C=C/n2cc(CO)cn2)cc1, C13H12N2O3**

30
C13H12N2O3
H 1.1915 0.8130 0.1543
C 2.7026 -0.4511 1.8766
C -1.8444 2.2141 -2.2158
O -4.9101 1.6036 -4.0740
C -1.3800 0.3189 -0.7827
H -4.2440 -0.1548 -2.5611
H -2.8177 -1.2689 -0.8799
C -3.8135 2.2961 -3.6997
H 4.3420 -2.3594 4.2069
C 3.0831 -1.4027 2.7960
H 5.2512 -2.4531 2.0031
C 0.6717 -0.0429 0.5584
C -2.9986 1.5864 -2.6884
H 1.8283 -3.1181 3.5138
O 5.4820 -1.7267 2.5859
C -0.5645 -0.3981 0.1956
N 0.9583 -1.8505 2.1114
H -1.5937 3.1937 -2.5964
O -3.5490 3.3788 -4.1597
H 4.6446 -0.6341 4.0418
C 1.9534 -2.2442 2.8955
C 4.3981 -1.5377 3.4883
N 1.4350 -0.7512 1.4921
C -2.5461 -0.2915 -1.2553
H -0.9846 -1.2910 0.6391
H -0.1703 2.1032 -0.9065
C -1.0486 1.5905 -1.2730
H 3.2271 0.3938 1.4652
C -3.3496 0.3303 -2.2007
H -5.3545 2.1534 -4.7308

Rotational constants (GHz): 1.880, 0.116, 0.111

**O=C(O)c1ccc(CCCC2CCC2)cc1, C14H18O2**

34
C14H18O2
C -1.8588 2.1347 -1.4135
O -3.6870 4.0325 -0.3635
O -4.7970 2.4121 0.7083
H -0.1775 1.4301 -2.5370
C -2.2461 -0.5220 -0.7086
C 0.7354 -1.7076 -0.9222
H 1.7185 -2.4792 2.2520
C -2.9176 1.7852 -0.5785
C 3.1883 -0.8138 2.7253
C -3.1114 0.4494 -0.2265
H -3.9348 0.1797 0.4174
C -1.1790 -0.1852 -1.5441
H 3.9564 -1.5652 2.9024
H 1.0581 -0.8309 2.2207
H -2.4008 -1.5583 -0.4362
C -3.8076 2.8637 -0.0924
H -0.8001 -2.1064 -2.3780
H 3.0371 -0.2394 3.6361
C -0.9994 1.1549 -1.8893
H -5.3025 3.1940 0.9613
H -1.7255 3.1738 -1.6776
C 1.9494 -1.4362 2.0452
H 0.1572 -2.0921 -0.0773
H 0.3453 -0.8682 -2.8688
C -0.2283 -1.2480 -2.0209
C 3.4574 -0.0422 1.4153
H 3.1993 -1.9078 0.3324
H 2.9672 0.9322 1.4257
H 1.3300 -2.5428 -1.3007
H 1.0766 0.2398 -0.0696
C 1.6663 -0.6066 -0.4338
C 2.5782 -1.0767 0.6773
H 2.2640 -0.2346 -1.2726
H 4.4887 0.0811 1.0914

Rotational constants (GHz): 0.875, 0.225, 0.206